Conformers (calculated, isolated molecules, atoms numbered as in the SMILES, hydrogens last, from a machine-learned potential, ±0.004 eV):

c1cc(NCc2cc[nH]c2)ccn1:

conformer: shape, ΔE (eV)
- 1: C2-C3-N4-C5 166°; C3-N4-C5-C6 -165°; N4-C5-C6-C7 73°, 0.000
- 2: C2-C3-N4-C5 166°; C3-N4-C5-C6 79°; N4-C5-C6-C7 -160°, 0.008
- 3: C2-C3-N4-C5 26°; C3-N4-C5-C6 68°; N4-C5-C6-C7 77°, 0.034
- 4: C2-C3-N4-C5 -16°; C3-N4-C5-C6 -59°; N4-C5-C6-C7 -37°, 0.036
- 5: C2-C3-N4-C5 -156°; C3-N4-C5-C6 73°; N4-C5-C6-C7 96°, 0.037

COc1ccc([C@@H]2C=CC2)cc1:

- 1: C1-O2-C3-C4 1°; C5-C6-C7-C8 -139°, 0.000
- 2: C1-O2-C3-C4 179°; C5-C6-C7-C8 -148°, 0.005

CC(=O)CC(=O)/C=C\[C@@H](O)C(N)=O:

- 1: C1-C2-C4-C5 -89°; C2-C4-C5-O6 98°; C4-C5-C7-C8 -155°; C7-C8-C9-O10 143°; C8-C9-O10-H22 113°; hydrogen bond O10-H···O13 1.94 Å; hydrogen bond N12-H···O6 1.97 Å, 0.000
- 2: C1-C2-C4-C5 -169°; C2-C4-C5-O6 105°; C4-C5-C7-C8 -153°; C7-C8-C9-O10 143°; C8-C9-O10-H22 112°; hydrogen bond O10-H···O13 1.94 Å; hydrogen bond N12-H···O6 1.97 Å, 0.015
- 3: C1-C2-C4-C5 81°; C2-C4-C5-O6 -115°; C4-C5-C7-C8 -155°; C7-C8-C9-O10 144°; C8-C9-O10-H22 113°; hydrogen bond O10-H···O13 1.94 Å; hydrogen bond N12-H···O6 1.97 Å, 0.019

CC#CCP:

- 1: C3-C4-P5-H11 -47°, 0.000
- 2: C3-C4-P5-H11 73°, 0.016